Proton affinities (computed, gas phase, 298.15 K, from a machine-learned potential, ±0.5 kcal/mol)

**c1csc(C2CN2)c1**

ion formed: atom; proton affinity (kcal/mol)
- c1csc(C2C[NH2+]2)c1: N; 221.4

**CCc1ncc(N)cn1**

- CCc1ncc(N)c[nH+]1: N; 224.7
- CCc1ncc([NH3+])cn1: N; 200.4

**CC(=O)OCC(C)CC(C)C**

- CC(=[OH+])OCC(C)CC(C)C: O; 201.2
- CC(=O)[OH+]CC(C)CC(C)C: O; 184.5

**O=C(O)CC1C=CC(C2CO2)C=C1**

- O=C(O)CC1C=CC(C2C[OH+]2)C=C1: O; 215.4
- OC(=[OH+])CC1C=CC(C2CO2)C=C1: O; 212.2

**O=C=CC=CCCO**

- O=C=CC=CCC[OH2+]: O; 193.1
- OCCC=CC=C=[OH+]: O; 165.4

**COc1cnc(CN)cn1**

- COc1c[nH+]c(CN)cn1: N; 226.9
- COc1cnc(C[NH3+])cn1: N; 224.8
- COc1cnc(CN)c[nH+]1: N; 218.6
- C[OH+]c1cnc(CN)cn1: O; 183.5

**OCc1cccc(C#Cc2nncn2CN2CCCC2F)c1**

- OCc1cccc(C#Cc2[nH+]ncn2CN2CCCC2F)c1: N; 234.7
- OCc1cccc(C#Cc2n[nH+]cn2CN2CCCC2F)c1: N; 233.2
- OCc1cccc(C#Cc2nncn2C[NH+]2CCCC2F)c1: N; 217.8
- [OH2+]Cc1cccc(C#Cc2nncn2CN2CCCC2F)c1: O; 188.9